## Isomers (computed, isolated molecules, 298.15 K)

### C13H22N5O3PS (±1.4 kJ/mol)

isomer: relative enthalpy (kJ/mol)
CCO[C@@]1(NS(=O)(=O)c2nc[nH]n2)C[C@H](C#N)C[C@@H]1[P@@](C)CC: 12
CCO[C@@]1(NS(=O)(=O)c2nc[nH]n2)C[C@@H](C#N)C[C@H]1[P@@](C)CC: 6
CCO[C@@]1(NS(=O)(=O)c2nc[nH]n2)C[C@@H](C#N)C[C@@H]1[P@@](C)CC: 5
CCO[C@@]1(NS(=O)(=O)c2nc[nH]n2)C[C@@H](C#N)C[C@H]1[P@](C)CC: 0

### C13H13N (±3 kJ/mol)

C#CC/C=C/C=C/c1ccc(N)cc1: 147
CC#C/C=C\C=C\c1ccc(N)cc1: 115
N#CC/C=C/C=C/Cc1ccccc1: 22
CC/C=C/C=C/c1ccc(C#N)cc1: 0

### C8H9NO (±0.8 kJ/mol)

C#C/C=N\C(=O)CC1CC1: 1
C#C/C=N/C(=O)CC1CC1: 0